**Tautomeric equilibria, calculated (isolated molecules, 298.15 K, ±0.5 kcal/mol)**

tautomer A,tautomer B,ΔH (A to B) (kcal/mol),ΔG (A to B) (kcal/mol)
COOCC(O)C=C(O)O,COOCC(O)CC(=O)O,-21.6,-22.1
COP(=O)(CC(O)C=[N+]([O-])O)OC,COP(=O)(CC(O)C[N+](=O)[O-])OC,-15.8,-15.6
CP(C)(=O)CC(O)C=C(O)O,CP(C)(=O)CC(O)CC(=O)O,-21.2,-20.9
CS(=O)(=O)CC(O)CC(=N)O,CS(=O)(=O)CC(O)CC(N)=O,-12.9,-13.3
CS(=O)(=O)CC(O)C=C(N)O,CS(=O)(=O)CC(O)CC(N)=O,-22.5,-22.2
CS(=O)(=O)CC(O)C=[N+]([O-])O,CS(=O)(=O)CC(O)C[N+](=O)[O-],-11.6,-11.7
CSCC(O)C=C(N)O,CSCC(O)CC(N)=O,-21.2,-21.7
CSCC(O)CC(=N)O,CSCC(O)CC(N)=O,-13.0,-13.2
C=C(O)NCC(O)CSC,CSCC(O)CNC(C)=O,-26.1,-27.3
CSCC(O)CN=C(C)O,CSCC(O)CNC(C)=O,-13.1,-14.4
C=C(O)OCC(O)CSC,CSCC(O)COC(C)=O,-25.6,-25.9
CSCC(O)C=[N+]([O-])O,CSCC(O)C[N+](=O)[O-],-11.6,-11.1
N#CCC(O)C=C(O)O,N#CCC(O)CC(=O)O,-23.8,-23.6
N#CCC(O)CC(=N)O,N#CCC(O)CC(N)=O,-13.9,-13.9
N#CCC(O)C=C(N)O,N#CCC(O)CC(N)=O,-23.3,-23.4
N=C(O)CC(O)CBr,NC(=O)CC(O)CBr,-13.2,-13.9
NC(O)=CC(O)CBr,NC(=O)CC(O)CBr,-22.0,-22.6